# Calculated vibrations (gas phase, harmonic)

## ON(c1ncco1)C(F)F, C4H4F2N2O2

Vibrational wavenumbers, cm⁻¹: 56, 76, 156, 186, 277, 302, 350, 384, 478, 581, 609, 639, 731, 760, 838, 872, 924, 932, 1025, 1091, 1122, 1133, 1160, 1186, 1201, 1306, 1380, 1413, 1432, 1466, 1580, 1631, 3170, 3282, 3316, 3813
Zero-point energy: 244.4 kJ/mol
Entropy at 298.15 K (vibrations below 60 cm^-1 counted as 60): 386.5 J/(mol K)
Rotational constants (GHz): 3.156, 0.904, 0.788

## CC(C)c1cc2c(nc1C(N)=O)CCC2, C12H16N2O

Vibrational wavenumbers, cm⁻¹: 32, 71, 87, 101, 167, 180, 199, 217, 248, 267, 274, 306, 352, 366, 380, 394, 427, 472, 499, 559, 603, 616, 640, 655, 709, 721, 746, 795, 830, 874, 888, 904, 923, 931, 936, 978, 1011, 1036, 1061, 1098, 1103, 1139, 1150, 1165, 1188, 1203, 1240, 1245, 1260, 1280, 1314, 1326, 1339, 1345, 1383, 1397, 1401, 1418, 1442, 1475, 1485, 1489, 1492, 1500, 1510, 1516, 1519, 1588, 1606, 1651, 1751, 3028, 3032, 3034, 3038, 3059, 3095, 3099, 3100, 3110, 3115, 3122, 3125, 3137, 3192, 3590, 3736
Zero-point energy: 694.4 kJ/mol
Entropy at 298.15 K (vibrations below 60 cm^-1 counted as 60): 488.9 J/(mol K)
Rotational constants (GHz): 0.888, 0.473, 0.329